Conformers (calculated, isolated molecules, atoms numbered as in the SMILES, hydrogens last, from a machine-learned potential, ±0.1 kcal/mol)

**CC(=O)NCCCNC(C)=O**

| conformer | shape | energy above the lowest (kcal/mol) |
| --- | --- | --- |
| 1 | C1-C2-N4-C5 -179°; C2-N4-C5-C6 -96°; N4-C5-C6-C7 61°; C5-C6-C7-N8 58°; C6-C7-N8-C9 83°; hydrogen bond N8-H···O3 2.06 Å | 0.00 |
| 2 | C1-C2-N4-C5 179°; C2-N4-C5-C6 102°; N4-C5-C6-C7 -85°; C5-C6-C7-N8 59°; C6-C7-N8-C9 79°; hydrogen bond N8-H···O3 2.04 Å | 1.94 |
| 3 | C1-C2-N4-C5 179°; C2-N4-C5-C6 -73°; N4-C5-C6-C7 138°; C5-C6-C7-N8 -65°; C6-C7-N8-C9 173°; hydrogen bond N8-H···O3 2.02 Å | 2.92 |
| 4 | C1-C2-N4-C5 175°; C2-N4-C5-C6 -78°; N4-C5-C6-C7 177°; C5-C6-C7-N8 177°; C6-C7-N8-C9 -79° | 5.06 |

**FC(F)c1nc2c(OC(F)(F)F)nc(Br)nc2[nH]1**

| conformer | shape | energy above the lowest (kcal/mol) |
| --- | --- | --- |
| 1 | F1-C2-C4-N5 117°; C6-C7-O8-C9 -180°; C7-O8-C9-F10 61° | 0.00 |
| 2 | F1-C2-C4-N5 122°; C6-C7-O8-C9 -1°; C7-O8-C9-F10 -179° | 2.30 |
| 3 | F1-C2-C4-N5 122°; C6-C7-O8-C9 92°; C7-O8-C9-F10 -59° | 3.46 |